# Computed conformers (isolated molecules, atoms numbered as in the SMILES, hydrogens last, from a machine-learned potential, ±0.1 kcal/mol)

## F[C@H](Cl)C1CCC1

| conformer | shape | ΔE (kcal/mol) |
| --- | --- | --- |
| 1 | F1-C2-C4-C5 -52° | 0.00 |
| 2 | F1-C2-C4-C5 175° | 0.62 |
| 3 | F1-C2-C4-C5 173° | 1.24 |

## F[C@H](Cl)Oc1ccccc1

| conformer | shape | ΔE (kcal/mol) |
| --- | --- | --- |
| 1 | F1-C2-O4-C5 -82°; C2-O4-C5-C6 -160° | 0.00 |
| 2 | F1-C2-O4-C5 -156°; C2-O4-C5-C6 -18° | 0.10 |

## F[C@H](S)Cl

| conformer | shape | ΔE (kcal/mol) |
| --- | --- | --- |
| 1 | F1-C2-S3-H6 -71° | 0.00 |
| 2 | F1-C2-S3-H6 66° | 0.15 |
| 3 | F1-C2-S3-H6 -178° | 1.58 |

## N[C@H](F)Cl

| conformer | shape | ΔE (kcal/mol) |
| --- | --- | --- |
| 1 | H5-N1-C2-F3 -61° | 0.00 |
| 2 | H5-N1-C2-F3 -172° | 0.29 |
| 3 | H5-N1-C2-F3 163° | 3.08 |

## OB(O)[C@H](F)Cl

| conformer | shape | ΔE (kcal/mol) |
| --- | --- | --- |
| 1 | H7-O1-B2-O3 178°; O1-B2-O3-H8 2°; O1-B2-C4-F5 18° | 0.00 |
| 2 | H7-O1-B2-O3 -2°; O1-B2-O3-H8 178°; O1-B2-C4-F5 -55° | 1.36 |
| 3 | H7-O1-B2-O3 -179°; O1-B2-O3-H8 173°; O1-B2-C4-F5 -14° | 1.55 |

## C#C[C@](N)(C#N)CC

| conformer | shape | ΔE (kcal/mol) |
| --- | --- | --- |
| 1 | C2-C3-N4-H10 -58°; C2-C3-C7-C8 61° | 0.00 |
| 2 | C2-C3-N4-H10 -171°; C2-C3-C7-C8 -179° | 0.36 |
| 3 | C2-C3-N4-H10 -54°; C2-C3-C7-C8 -58° | 0.58 |
| 4 | C2-C3-N4-H10 56°; C2-C3-C7-C8 60° | 2.01 |
| 5 | C2-C3-N4-H10 59°; C2-C3-C7-C8 179° | 2.45 |